Calculated acidities (gas phase, 298.15 K, from a machine-learned potential, ±0.02 eV)

**N#CCC(=O)OO**

ion formed: atom; deprotonation enthalpy (eV)
- N#C[CH-]C(=O)OO: C; 14.213
- N#CCC(=O)O[O-]: O; 14.666

**N#CCCC(=O)OO**

- N#CCCC(=O)O[O-]: O; 14.852
- N#CC[CH-]C(=O)OO: C; 15.004
- N#C[CH-]CC(=O)OO: C; 15.654

**N#Cc1ccc(CC(=O)OO)cc1**

- N#Cc1ccc([CH-]C(=O)OO)cc1: C; 14.249
- N#Cc1ccc(CC(=O)O[O-])cc1: O; 14.786

**NCC(=O)OO**

- NCC(=O)O[O-]: O; 15.168
- N[CH-]C(=O)OO: C; 15.592

**NCCC(=O)OO**

- NCCC(=O)O[O-]: O; 15.248
- NC[CH-]C(=O)OO: C; 15.438
- [NH-]CCC(=O)OO: N; 16.649

**Nc1ccc(CC(=O)OO)cc1**

- Nc1ccc([CH-]C(=O)OO)cc1: C; 15.025
- Nc1ccc(CC(=O)O[O-])cc1: O; 15.250
- [NH-]c1ccc(CC(=O)OO)cc1: N; 15.614